# Computed effects of one substituent (isolated molecules, 298.15 K, from a machine-learned potential, ±0.02 eV)

## Bond dissociation enthalpy

{"substituent": "phenyl", "molecule": "NC(=O)c1ccc(-c2ccccc2)nc1", "product": "NC(=O)c1c[c]c(-c2ccccc2)nc1 + [H]", "bond_dissociation_enthalpy_ev": 4.851}
{"substituent": "cyclopropyl", "molecule": "NC(=O)c1ccc(C2CC2)nc1", "product": "NC(=O)c1c[c]c(C2CC2)nc1 + [H]", "bond_dissociation_enthalpy_ev": 4.908}
{"substituent": "H", "molecule": "NC(=O)c1cccnc1", "product": "NC(=O)c1c[c]cnc1 + [H]", "bond_dissociation_enthalpy_ev": 4.919}
{"substituent": "methylthio", "molecule": "CSc1ccc(C(N)=O)cn1", "product": "CSc1[c]cc(C(N)=O)cn1 + [H]", "bond_dissociation_enthalpy_ev": 4.933}
{"substituent": "ethynyl", "molecule": "C#Cc1ccc(C(N)=O)cn1", "product": "C#Cc1[c]cc(C(N)=O)cn1 + [H]", "bond_dissociation_enthalpy_ev": 4.950}
{"substituent": "chloro", "molecule": "NC(=O)c1ccc(Cl)nc1", "product": "NC(=O)c1c[c]c(Cl)nc1 + [H]", "bond_dissociation_enthalpy_ev": 4.977}
{"substituent": "acetyl", "molecule": "CC(=O)c1ccc(C(N)=O)cn1", "product": "CC(=O)c1[c]cc(C(N)=O)cn1 + [H]", "bond_dissociation_enthalpy_ev": 4.998}
{"substituent": "carbamoyl", "molecule": "NC(=O)c1ccc(C(N)=O)nc1", "product": "NC(=O)c1c[c]c(C(N)=O)nc1 + [H]", "bond_dissociation_enthalpy_ev": 5.024}

## Proton affinity

{"substituent": "hydroxy", "molecule": "CS(=O)(=O)CC(O)CN", "product": "CS(=O)(=O)CC(O)C[NH3+]", "proton_affinity_ev": 9.832}
{"substituent": "methylsulfonyl", "molecule": "CS(=O)(=O)CC(CN)S(C)(=O)=O", "product": "CS(=O)(=O)CC(C[NH3+])S(C)(=O)=O", "proton_affinity_ev": 9.861}
{"substituent": "H", "molecule": "CS(=O)(=O)CCCN", "product": "CS(=O)(=O)CCC[NH3+]", "proton_affinity_ev": 9.968}
{"substituent": "methyl", "molecule": "CC(CN)CS(C)(=O)=O", "product": "CC(C[NH3+])CS(C)(=O)=O", "proton_affinity_ev": 9.991}
{"substituent": "isopropenyl", "molecule": "C=C(C)C(CN)CS(C)(=O)=O", "product": "C=C(C)C(C[NH3+])CS(C)(=O)=O", "proton_affinity_ev": 10.009}
{"substituent": "methylthio", "molecule": "CSC(CN)CS(C)(=O)=O", "product": "CSC(C[NH3+])CS(C)(=O)=O", "proton_affinity_ev": 10.009}
{"substituent": "vinyl", "molecule": "C=CC(CN)CS(C)(=O)=O", "product": "C=CC(C[NH3+])CS(C)(=O)=O", "proton_affinity_ev": 10.029}
{"substituent": "cyclobutyl", "molecule": "CS(=O)(=O)CC(CN)C1CCC1", "product": "CS(=O)(=O)CC(C[NH3+])C1CCC1", "proton_affinity_ev": 10.101}

{"substituent": "nitro", "molecule": "NC(C(=O)NCS)[N+](=O)[O-]", "product": "[NH3+]C(C(=O)NCS)[N+](=O)[O-]", "proton_affinity_ev": 8.892}
{"substituent": "cyano", "molecule": "N#CC(N)C(=O)NCS", "product": "N#CC([NH3+])C(=O)NCS", "proton_affinity_ev": 8.894}
{"substituent": "fluoro", "molecule": "NC(F)C(=O)NCS", "product": "[NH3+]C(F)C(=O)NCS", "proton_affinity_ev": 8.945}
{"substituent": "trifluoromethyl", "molecule": "NC(C(=O)NCS)C(F)(F)F", "product": "[NH3+]C(C(=O)NCS)C(F)(F)F", "proton_affinity_ev": 9.072}
{"substituent": "mercapto", "molecule": "NC(S)C(=O)NCS", "product": "[NH3+]C(S)C(=O)NCS", "proton_affinity_ev": 9.352}
{"substituent": "acetoxy", "molecule": "CC(=O)OC(N)C(=O)NCS", "product": "CC(=O)OC([NH3+])C(=O)NCS", "proton_affinity_ev": 9.361}
{"substituent": "methoxycarbonyl", "molecule": "COC(=O)C(N)C(=O)NCS", "product": "COC(=O)C([NH3+])C(=O)NCS", "proton_affinity_ev": 9.634}
{"substituent": "dimethylamino", "molecule": "CN(C)C(N)C(=O)NCS", "product": "CN(C)C([NH3+])C(=O)NCS", "proton_affinity_ev": 9.658}